## Enthalpies of homolysis of C=C(C=CP(C)C)CO, computed (isolated molecules, 298.15 K, machine-learned potential, ±0.02 eV)

bond	radicals formed	enthalpy of homolysis (eV)
C-C	C=[C]CO + [CH]=CP(C)C	4.908
C-H	[CH]=C(C=CP(C)C)CO + [H] (hydrogen atom)	4.884
O-H	C=C(C=CP(C)C)C[O] + [H] (hydrogen atom)	4.555
C-H	C=C([C]=CP(C)C)CO + [H] (hydrogen atom)	4.398
C-H	C=C(C=[C]P(C)C)CO + [H] (hydrogen atom)	4.394
C-H	[CH2]P(C)C=CC(=C)CO + [H] (hydrogen atom)	4.239
C-C	C=[C]C=CP(C)C + [CH2]O	3.771
C-P	[CH]=CC(=C)CO + C[P]C	3.668
C-H	C=C([CH]O)C=CP(C)C + [H] (hydrogen atom)	3.595
C-O	[CH2]C(=C)C=CP(C)C + [OH] (hydroxyl radical)	3.553
C-P	C=C(C=C[P]C)CO + [CH3] (methyl radical)	2.954